Isomers, computed (gas phase, 298.15 K)

**C12H13N (±1 kJ/mol)**

isomer: relative enthalpy (kJ/mol)
CC#Cc1cccc(/C=C/CN)c1: 0.0
CC#Cc1cccc(/C=C\CN)c1: 8.1

**C8H11F2NO2 (±2 kJ/mol)**

CC(C)[C@@H]1C(=O)NC(=O)[C@H]1C(F)F: 0.0
OCCCOc1cc(C(F)F)c[nH]1: 201.5
C=C[C@@H](O/C=C\NC(C)=O)C(F)F: 231.2
O/N=C/[C@@]1(O)[C@@H]2CCC[C@@]21C(F)F: 351.8